Computed bonds broken and formed (gas phase, 298.15 K, bond dissociation enthalpies in kJ/mol, from a machine-learned potential, ±2 kJ/mol):

C=CC1CCC(=O)C(C)C1 + chloromethane, CCl -> methane, C + C=CC1CC(C)C(=O)CC1Cl: ΔH -25.9 kJ/mol
  broken: H-C in C=CC1CCC(=O)C(C)C1 414.6, C-Cl in chloromethane, CCl 349.7
  formed: H-C in methane, C 438.0, C-Cl in C=CC1CC(C)C(=O)CC1Cl 352.2